## Bonds broken and formed, computed (isolated molecules, 298.15 K, bond dissociation enthalpies in kJ/mol, ±2 kJ/mol)

CC(=O)Nc1cccc(C(N)=O)n1 + F → CC(=O)F + NC(=O)c1cccc(N)n1: ΔH 26 kJ/mol
  broken: C-N in CC(=O)Nc1cccc(C(N)=O)n1 364, F-H in F 570
  formed: C-F in CC(=O)F 509, N-H in NC(=O)c1cccc(N)n1 399